## Reaction enthalpies from bond strengths, calculated (isolated molecules, 298.15 K, bond dissociation enthalpies in kcal/mol, from a machine-learned potential, ±0.5 kcal/mol)

CC(=O)COC(=O)CC=[N+]=[N-] + C -> CC(=O)COC(C)=O + CC=[N+]=[N-]
Broken: C-C in CC(=O)COC(=O)CC=[N+]=[N-] 75.8, C-H in C 104.7
Formed: C-C in CC(=O)COC(C)=O 96.1, C-H in CC=[N+]=[N-] 83.2
ΔH = 180.5 - 179.3 = 1.2 kcal/mol

CSC(NCC#N)C(=O)O + CCl -> CSC + N#CCNC(Cl)C(=O)O
Broken: S-C in CSC(NCC#N)C(=O)O 54.5, C-Cl in CCl 83.6
Formed: S-C in CSC 72.8, C-Cl in N#CCNC(Cl)C(=O)O 65.3
ΔH = 138.1 - 138.1 = 0.0 kcal/mol